## Conformers, calculated (isolated molecules, atoms numbered as in the SMILES, hydrogens last, ±0.1 kcal/mol)

### COC(=O)c1cccc(O)c1

conformer: shape | relative energy (kcal/mol)
- 1: C1-O2-C3-O4 0°; O2-C3-C5-C6 0°; C8-C9-O10-H18 -180° | 0.00
- 2: C1-O2-C3-O4 0°; O2-C3-C5-C6 -180°; C8-C9-O10-H18 179° | 0.33
- 3: C1-O2-C3-O4 0°; O2-C3-C5-C6 0°; C8-C9-O10-H18 -1° | 0.68

### C[C@@]1(Cl)NCC[C@@H]1B(O)O

- 1: C6-C7-B8-O9 85°; C7-B8-O9-H20 -177°; C7-B8-O10-H21 2° | 0.00
- 2: C6-C7-B8-O9 174°; C7-B8-O9-H20 179°; C7-B8-O10-H21 -6° | 1.80
- 3: C6-C7-B8-O9 179°; C7-B8-O9-H20 178°; C7-B8-O10-H21 -179° | 4.14

### C[C@@]1(Cl)NCC[C@H]1B(O)O

- 1: C6-C7-B8-O9 71°; C7-B8-O9-H20 5°; C7-B8-O10-H21 -4°; hydrogen bond O9-H···N4 2.05 Å | 0.00
- 2: C6-C7-B8-O9 10°; C7-B8-O9-H20 180°; C7-B8-O10-H21 179° | 4.51
- 3: C6-C7-B8-O9 60°; C7-B8-O9-H20 -178°; C7-B8-O10-H21 -2° | 5.18
- 4: C6-C7-B8-O9 28°; C7-B8-O9-H20 179°; C7-B8-O10-H21 -178° | 9.49

### CN(COC(F)(F)F)C(=O)CC(F)F

- 1: C1-N2-C3-O4 72°; N2-C3-O4-C5 83°; C3-O4-C5-F6 -65°; C1-N2-C9-O10 4°; N2-C9-C11-C12 -100° | 0.00
- 2: C1-N2-C3-O4 62°; N2-C3-O4-C5 81°; C3-O4-C5-F6 56°; C1-N2-C9-O10 -179°; N2-C9-C11-C12 105° | 0.19
- 3: C1-N2-C3-O4 77°; N2-C3-O4-C5 -175°; C3-O4-C5-F6 -59°; C1-N2-C9-O10 7°; N2-C9-C11-C12 -168° | 0.21
- 4: C1-N2-C3-O4 59°; N2-C3-O4-C5 79°; C3-O4-C5-F6 55°; C1-N2-C9-O10 -175°; N2-C9-C11-C12 -168° | 0.26
- 5: C1-N2-C3-O4 80°; N2-C3-O4-C5 -176°; C3-O4-C5-F6 61°; C1-N2-C9-O10 9°; N2-C9-C11-C12 171° | 0.42